## Electron affinities of radicals, calculated (isolated molecules, 298.15 K, from a machine-learned potential, ±1.9 kJ/mol)

{"radical": "[CH2]C(=O)OC=S", "anion": "[CH2-]C(=O)OC=S", "electron_affinity_kj_per_mol": 276}
{"radical": "C=Cc1cnccc1[O]", "anion": "C=Cc1cnccc1[O-]", "electron_affinity_kj_per_mol": 292}
{"radical": "COCC(=O)[N]CCl", "anion": "COCC(=O)[N-]CCl", "electron_affinity_kj_per_mol": 330}
{"radical": "CC([O])(C#N)C(F)F", "anion": "CC([O-])(C#N)C(F)F", "electron_affinity_kj_per_mol": 330}